Calculated tautomeric equilibria (gas phase, 298.15 K, ±0.02 eV):

tautomer A,tautomer B,ΔH (A to B) (eV),ΔG (A to B) (eV)
CCC(C(=O)O)C(=O)c1cccnn1,CCC(C(=O)O)=C(O)c1cccnn1,0.028,0.074
OC=Cc1ccc(Cl)cc1,O=CCc1ccc(Cl)cc1,-0.227,-0.256